**Geometry, calculated (gas phase, Å, at the energy minimum)**

26
C13H12O
O 0.024 0.113 -0.010
H 1.082 0.406 2.355
C 2.753 0.016 -4.709
C -0.158 2.009 -1.412
C 1.537 0.332 -2.356
C 0.009 -1.135 3.426
C 0.329 -0.369 2.311
H 0.523 -0.958 4.361
H -1.942 1.268 1.442
H -1.209 -2.720 4.209
H 0.964 2.315 -3.121
C -0.964 -2.125 3.340
H 2.283 0.324 -1.559
H -2.372 -3.123 2.063
H -2.041 2.735 0.310
C -0.333 -0.607 1.116
C -1.593 1.788 0.565
C -0.626 1.302 -0.226
H -1.803 -1.748 0.067
H -0.624 2.975 -1.554
C 0.753 1.623 -2.316
C -1.305 -1.591 1.013
H 3.236 -0.109 -5.645
H 0.885 -0.517 -2.162
C 2.210 0.148 -3.641
C -1.618 -2.352 2.134
SMILES: C#CC/C=C\C(=C)Oc1ccccc1